Computed geometry (gas phase, Å, at the energy minimum)

29
C12H14N2O
H 0.231 4.040 2.032
N -0.182 2.284 1.017
H 1.454 2.780 2.281
C 0.309 1.164 0.371
H 2.331 1.911 0.130
H -2.240 1.881 1.066
C -0.535 0.067 0.121
C 1.262 -1.085 -1.025
H -3.350 -4.115 -0.336
N -0.863 -2.152 -0.867
H -1.966 -4.364 -1.422
C -2.186 -2.359 -0.581
C 0.774 3.232 1.549
H 5.634 -0.128 -1.867
H -0.403 -2.885 -1.377
O -2.886 -1.573 0.027
H -3.379 -3.443 -1.961
H -1.386 1.425 2.546
C 3.470 -0.056 -1.189
H -1.681 3.132 2.164
C 1.642 1.105 -0.060
H -1.556 0.054 0.453
C 2.106 -0.011 -0.756
C -2.737 -3.663 -1.110
C -0.057 -1.035 -0.579
C -1.433 2.164 1.738
H 1.637 -1.944 -1.565
C 4.621 -0.095 -1.550
H 1.370 3.667 0.750

Structure: C#Cc1cc(NC(C)=O)cc(N(C)C)c1

33
C13H18N2
H -0.806 -3.279 -1.862
H 0.998 2.131 -2.306
C 0.553 1.971 -1.335
H -0.849 -3.534 0.677
C 0.054 3.023 -0.585
H -1.174 3.779 2.486
H -0.353 -1.343 1.507
H -0.414 4.864 1.339
H 0.110 4.029 -0.981
H 0.515 -4.452 -1.968
H 0.438 -4.725 0.521
H -2.412 4.681 -0.166
C -1.097 4.018 1.424
H 0.659 -3.359 1.602
H 2.810 -2.740 0.423
C -0.610 1.560 1.229
H -2.870 5.275 1.433
H 0.696 -2.834 -2.673
C 2.373 -3.089 -0.514
N -0.024 -0.850 0.699
C -0.526 2.836 0.687
H 2.609 -4.148 -0.630
H -1.049 1.404 2.206
C 0.855 -2.889 -0.518
C 0.469 0.687 -0.795
H -3.175 3.593 0.987
H 2.827 -2.533 -1.332
C -2.471 4.419 0.890
N 0.883 -0.530 -1.315
C -0.105 0.507 0.471
C 0.234 -3.662 0.643
C 0.572 -1.415 -0.403
C 0.278 -3.395 -1.841

Structure: CCc1ccc2nc(C(C)(C)C)[nH]c2c1

18
C5H9ClO3
H 2.001 -0.136 1.103
H -0.533 1.370 0.142
H -1.964 -1.216 -0.651
H 1.689 -0.231 -2.790
H -0.915 -0.258 2.015
C 0.439 -0.020 -1.113
O 0.569 1.020 -1.953
O 1.442 0.683 -3.045
C -0.141 -0.427 1.266
H -2.667 0.104 0.291
C 1.201 -0.006 1.826
C -0.543 0.292 -0.016
C -1.936 -0.141 -0.478
Cl 1.203 1.723 2.291
O 1.029 -1.061 -1.284
H -2.222 0.367 -1.397
H -0.095 -1.500 1.068
H 1.442 -0.564 2.725

Structure: C[C@@H](CCCl)C(=O)OO

20
C7H8O5
H -1.725 -1.059 2.252
O 0.379 0.882 -3.228
C -0.701 -0.829 1.967
C 0.699 0.664 -1.858
C -0.424 0.632 2.201
H -0.019 -1.415 2.581
O 1.843 -1.006 0.771
O -0.468 0.949 3.502
H 1.303 1.444 -1.410
C -0.500 -1.145 0.505
C 1.091 -0.750 -1.500
C -0.667 0.993 -2.253
H 2.130 -0.935 -1.763
C 0.930 -0.963 -0.023
O -0.203 1.431 1.328
H 0.439 -1.435 -2.041
H -1.035 1.997 -2.092
H -0.290 1.897 3.563
O -1.377 -1.556 -0.215
H -1.406 0.204 -2.286

Structure: O=C(O)CC(=O)C(=O)C[C@@H]1CO1

14
C6H5NO2
C 0.623 0.001 -0.322
C -1.172 0.218 0.877
H 3.213 -0.410 -2.161
C 2.180 -0.637 -1.925
O -1.410 -0.666 -0.117
H -3.943 0.924 3.197
H 2.058 -1.695 -1.702
H 0.590 1.388 1.451
H 1.528 -0.370 -2.753
O 1.866 0.151 -0.773
C -2.238 0.489 1.769
C -3.143 0.722 2.530
N -0.252 -0.798 -0.881
C 0.100 0.682 0.809

Structure: C#Cc1cc(OC)no1

19
C3H8ClNO4S2
H 2.602 0.800 -0.204
Cl -2.323 0.904 2.392
S -1.243 0.988 -0.335
C 0.323 -0.878 0.790
N -0.794 -0.547 -0.057
H 0.597 -0.027 1.408
H -3.446 0.528 0.352
H 0.106 -1.738 1.423
O 1.242 -2.282 -1.179
H -0.989 -1.180 -0.822
O -0.219 1.853 0.152
H -2.991 2.246 0.570
O -1.728 1.059 -1.673
C -2.679 1.213 0.696
C 2.322 0.072 -0.959
S 1.747 -1.395 -0.169
O 2.734 -1.839 0.767
H 3.190 -0.240 -1.537
H 1.549 0.462 -1.615

Structure: CS(=O)(=O)CNS(=O)(=O)CCl